Enthalpies of isomers of C8H11ClFN3, computed (gas phase, 298.15 K, ±1 kJ/mol):

isomer: ΔH relative to the lowest isomer listed (kJ/mol)
- CN[C@@H](F)[C@@H](C)c1ncncc1Cl: 5.5
- CN[C@@H](F)[C@H](C)c1ncncc1Cl: 0.0